# Computed bond strengths (isolated molecules, 298.15 K, machine-learned potential, ±2 kJ/mol)

## N#Cc1ccc(C=NCC2CO2)cc1

bond	radicals formed	bond dissociation enthalpy (kJ/mol)
C-N	[N]=Cc1ccc(C#N)cc1 + [CH2]C1CO1	316
C-C	[CH2]N=Cc1ccc(C#N)cc1 + [CH]1CO1	332
C-H	N#Cc1ccc(C=N[CH]C2CO2)cc1 + hydrogen atom, [H]	333
C-H	N#Cc1ccc([C]=NCC2CO2)cc1 + hydrogen atom, [H]	415
C-H	N#Cc1ccc(C=NC[C]2CO2)cc1 + hydrogen atom, [H]	430
C-H	N#Cc1ccc(C=NCC2[CH]O2)cc1 + hydrogen atom, [H]	435
C-C	N#Cc1cc[c]cc1 + [CH]=NCC1CO1	448
C-H	N#Cc1c[c]c(C=NCC2CO2)cc1 + hydrogen atom, [H]	476
C-H	N#Cc1[c]cc(C=NCC2CO2)cc1 + hydrogen atom, [H]	480
C-C	[C]#N + [c]1ccc(C=NCC2CO2)cc1	559

## N#Cc1ccc(C=NCC=O)cc1

bond	radicals formed	bond dissociation enthalpy (kJ/mol)
C-C	[CH2]N=Cc1ccc(C#N)cc1 + formyl radical, [CH]=O	271
C-N	[N]=Cc1ccc(C#N)cc1 + [CH2]C=O	290
C-H	N#Cc1ccc(C=N[CH]C=O)cc1 + hydrogen atom, [H]	335
C-H	N#Cc1ccc(C=NC[C]=O)cc1 + hydrogen atom, [H]	376
C-H	N#Cc1ccc([C]=NCC=O)cc1 + hydrogen atom, [H]	415
C-C	N#Cc1cc[c]cc1 + [CH]=NCC=O	446
C-H	N#Cc1c[c]c(C=NCC=O)cc1 + hydrogen atom, [H]	476
C-H	N#Cc1[c]cc(C=NCC=O)cc1 + hydrogen atom, [H]	480
C-C	[C]#N + O=CCN=Cc1cc[c]cc1	557

## N#Cc1ccc(CN=C[N+](=O)[O-])cc1

bond	radicals formed	bond dissociation enthalpy (kJ/mol)
C-N	[CH]=NCc1ccc(C#N)cc1 + O=[N+][O-]	233
C-N	[CH2]c1ccc(C#N)cc1 + [N]=C[N+](=O)[O-]	282
C-H	N#Cc1ccc([CH]N=C[N+](=O)[O-])cc1 + hydrogen atom, [H]	316
C-C	N#Cc1cc[c]cc1 + [CH2]N=C[N+](=O)[O-]	371
C-H	N#Cc1ccc(CN=[C][N+](=O)[O-])cc1 + hydrogen atom, [H]	427
C-H	N#Cc1c[c]c(CN=C[N+](=O)[O-])cc1 + hydrogen atom, [H]	474
C-H	N#Cc1[c]cc(CN=C[N+](=O)[O-])cc1 + hydrogen atom, [H]	480
C-C	[C]#N + O=[N+]([O-])C=NCc1cc[c]cc1	559